Heats of reaction, computed (gas phase, 298.15 K, ±2 kJ/mol):

reaction: type; heat of reaction (kJ/mol); ΔG (kJ/mol)
O=C(O)COB(O)O → COB(O)O + carbon dioxide (O=C=O): loss of carbon dioxide; -27.1; -73.6
O=C(O)COB(O)O + methane (C) → acetic acid (CC(=O)O) + COB(O)O: exchange of groups with methane; 11.0; -2.1